# Conformers, computed (gas phase, atoms numbered as in the SMILES, hydrogens last, ±0.1 kcal/mol)

## CC(C)c1ccccc1N(C)CNN

conformer: shape | ΔE (kcal/mol)
1: C1-C2-C4-C5 24°; C8-C9-N10-C11 33°; C9-N10-C12-N13 -164°; N10-C12-N13-N14 49°; C12-N13-N14-H32 -26° | 0.00
2: C1-C2-C4-C5 60°; C8-C9-N10-C11 -25°; C9-N10-C12-N13 -70°; N10-C12-N13-N14 88°; C12-N13-N14-H32 -84° | 1.14
3: C1-C2-C4-C5 64°; C8-C9-N10-C11 22°; C9-N10-C12-N13 85°; N10-C12-N13-N14 -61°; C12-N13-N14-H32 -88° | 1.19
4: C1-C2-C4-C5 63°; C8-C9-N10-C11 -24°; C9-N10-C12-N13 162°; N10-C12-N13-N14 -59°; C12-N13-N14-H32 78° | 1.29
5: C1-C2-C4-C5 -109°; C8-C9-N10-C11 -65°; C9-N10-C12-N13 171°; N10-C12-N13-N14 -49°; C12-N13-N14-H32 -90° | 2.09

## O=C(N[C@H]1CC[C@@H]2CCS[C@H]21)[C@@]12CCC[C@@H]1CCC2

1: O1-C2-N3-C4 -9°; C2-N3-C4-C5 75°; O1-C2-C12-C13 1° | 0.00
2: O1-C2-N3-C4 -8°; C2-N3-C4-C5 74°; O1-C2-C12-C13 9° | 0.04
3: O1-C2-N3-C4 -9°; C2-N3-C4-C5 73°; O1-C2-C12-C13 -112° | 0.12
4: O1-C2-N3-C4 -8°; C2-N3-C4-C5 74°; O1-C2-C12-C13 18° | 0.62
5: O1-C2-N3-C4 -13°; C2-N3-C4-C5 165°; O1-C2-C12-C13 3° | 1.37

## Cc1ccc(C2=CCC[C@H]2S)cc1

1: C4-C5-C6-C7 172°; C9-C10-S11-H25 162° | 0.00
2: C4-C5-C6-C7 12°; C9-C10-S11-H25 -67° | 0.27
3: C4-C5-C6-C7 -37°; C9-C10-S11-H25 178° | 0.97
4: C4-C5-C6-C7 147°; C9-C10-S11-H25 -56° | 1.58